Geometry and vibrations, calculated (gas phase, Å, at the energy minimum):

C=CC[C@H](C)CN(C)C, C8H17N

26
C=CC[C@H](C)CN(C)C
H 1.3080 1.5583 2.7834
C -0.6319 -1.9340 -0.9003
C -1.2458 1.5251 2.4456
C 0.0603 -0.7300 -0.2745
C 1.0025 -0.0881 -3.6766
H -1.5317 0.8153 3.2384
H -0.8499 2.4227 2.9181
H -0.6311 0.6673 -1.7582
H -0.0395 -2.3493 -1.7135
H -1.7739 0.0685 0.4709
C 1.2806 -0.0424 -2.3743
N -0.2559 0.9730 1.5399
C 0.9612 0.6650 2.2668
H 1.7430 -0.3917 -4.4024
H 0.7064 1.2454 -0.7785
H -2.1416 1.7952 1.8888
H 0.0231 0.1853 -4.0480
C 0.3203 0.3710 -1.3062
H -0.9620 -1.0191 1.6003
H 2.2749 -0.3258 -2.0410
H -0.7998 -2.7189 -0.1627
H -1.6012 -1.6429 -1.3106
H 1.0240 -1.0630 0.1232
H 1.7450 0.3468 1.5828
C -0.7941 -0.2031 0.8741
H 0.8090 -0.1306 3.0145

Frequencies (harmonic, cm-1): 42, 58, 80, 119, 167, 223, 232, 260, 265, 326, 344, 394, 411, 434, 480, 526, 641, 854, 866, 890, 930, 938, 969, 976, 1019, 1048, 1067, 1077, 1117, 1126, 1145, 1175, 1204, 1233, 1269, 1296, 1310, 1322, 1330, 1354, 1385, 1412, 1418, 1443, 1459, 1470, 1489, 1493, 1494, 1503, 1505, 1509, 1510, 1518, 1694, 2903, 2930, 2937, 3017, 3025, 3029, 3046, 3074, 3076, 3083, 3100, 3122, 3122, 3128, 3130, 3142, 3232
Zero-point energy: 150.0 kcal/mol
Entropy at 298.15 K (vibrations below 60 cm^-1 counted as 60): 436.8 J/(mol K)
Rotational constants (GHz): 2.894, 0.776, 0.712

COC(=O)c1ncnnc1CC(=O)[C@H]1SCC[C@]1(Cl)OC, C12H14ClN3O4S

35
COC(=O)c1ncnnc1CC(=O)[C@H]1SCC[C@]1(Cl)OC
C 0.3787 0.0036 -0.8516
C -4.0801 -1.3799 -0.9478
O -0.4268 -0.2113 -1.7247
O 1.9222 1.3053 1.4944
N 1.3828 -4.4493 -1.1842
H 1.1630 1.8447 3.3481
O -2.9302 -2.1916 -1.2247
H 0.0120 -5.8316 -1.8034
H -3.7852 -0.3364 -0.8745
C 0.9919 1.9675 0.7220
S 0.3202 2.6064 -1.8124
C 0.5321 -2.4532 -0.4233
H 2.7860 1.1187 3.3014
H 1.9264 -1.0123 0.2437
C 2.1105 1.8114 2.8114
C -1.9712 -2.0945 -0.3188
C 1.0318 1.3711 -0.6909
N 1.5799 -3.2237 -0.6971
H -4.5429 -1.6931 -0.0158
H -0.6971 4.0957 -0.2152
H 2.5607 2.8034 2.7898
H 0.6930 4.8480 -1.0201
C 0.8512 -1.0872 0.0945
H 2.2670 3.5995 0.3036
C 0.3206 3.9355 -0.5630
H 2.0923 1.2296 -0.9202
Cl -0.6877 1.7249 1.4032
H -4.7500 -1.5361 -1.7844
C 1.2157 3.4654 0.5685
H 1.0087 3.9982 1.4945
N -0.9756 -4.1244 -1.1764
H 0.3651 -0.9056 1.0540
C -0.7712 -2.9224 -0.6724
O -2.0285 -1.4401 0.6933
C 0.1348 -4.8363 -1.4015

Frequencies (harmonic, cm-1): 19, 29, 50, 58, 68, 87, 95, 104, 119, 135, 156, 168, 174, 184, 200, 232, 246, 274, 305, 329, 340, 340, 382, 389, 396, 420, 459, 471, 542, 563, 574, 625, 628, 678, 709, 753, 754, 800, 818, 849, 860, 868, 912, 939, 948, 972, 1010, 1013, 1022, 1052, 1060, 1094, 1136, 1159, 1165, 1167, 1178, 1184, 1185, 1208, 1220, 1233, 1244, 1263, 1267, 1306, 1314, 1330, 1353, 1369, 1395, 1436, 1457, 1475, 1482, 1486, 1497, 1499, 1504, 1508, 1516, 1572, 1587, 1770, 1783, 3036, 3041, 3048, 3067, 3073, 3081, 3115, 3121, 3132, 3140, 3151, 3164, 3188, 3210
Zero-point energy: 164.5 kcal/mol
Entropy at 298.15 K (vibrations below 60 cm^-1 counted as 60): 628.5 J/(mol K)
Rotational constants (GHz): 0.439, 0.180, 0.161